Calculated conformers of COc1ccc([C@@H](Br)Cc2cccs2)cc1 (gas phase, atoms numbered as in the SMILES, hydrogens last, from a machine-learned potential, ±0.1 kcal/mol)

conformer	shape	ΔE (kcal/mol)
1	C1-O2-C3-C4 178°; C5-C6-C7-Br8 -61°; C6-C7-C9-C10 62°; C7-C9-C10-C11 -90°	0.00
2	C1-O2-C3-C4 0°; C5-C6-C7-Br8 123°; C6-C7-C9-C10 63°; C7-C9-C10-C11 88°	0.08
3	C1-O2-C3-C4 1°; C5-C6-C7-Br8 -58°; C6-C7-C9-C10 61°; C7-C9-C10-C11 -94°	0.22
4	C1-O2-C3-C4 -180°; C5-C6-C7-Br8 123°; C6-C7-C9-C10 62°; C7-C9-C10-C11 -90°	0.25
5	C1-O2-C3-C4 179°; C5-C6-C7-Br8 123°; C6-C7-C9-C10 61°; C7-C9-C10-C11 88°	0.26